Isomers, computed (gas phase, 298.15 K)

**C3H7N3O3 (±1.7 kJ/mol)**

isomer	enthalpy above the lowest of these (kJ/mol)
N=C(CN)OC[N+](=O)[O-]	330
CNC(=O)[C@H](N)[N+](=O)[O-]	256
NC(=O)CNC[N+](=O)[O-]	252
NC(=O)[C@H](N)C[N+](=O)[O-]	226
NNC(=O)NCC(=O)O	0

**C7H10F2N4O2 (±1 kJ/mol)**

isomer	enthalpy above the lowest of these (kJ/mol)
CC(C)(C)/C(=N\OC(F)F)c1nnno1	12
CC(C)(C)/C(=N/OC(F)F)c1nnno1	0

**C8H12O2 (±0.8 kJ/mol)**

isomer	enthalpy above the lowest of these (kJ/mol)
O=C[C@H]1C[C@H]1/C=C/CCO	7
O=C[C@H]1C[C@H]1/C=C\CCO	4
O=C[C@H]1C[C@@H]1/C=C/CCO	1
O=C[C@H]1C[C@@H]1/C=C\CCO	0

**C19H32O3S (±1.4 kJ/mol)**

isomer	enthalpy above the lowest of these (kJ/mol)
O=C(O)[C@]12COCCC[C@@H]1[C@H](CCCC1CCCCC1)CCS2	2
O=C(O)[C@]12COCCC[C@H]1[C@H](CCCC1CCCCC1)CCS2	1
O=C(O)[C@]12COCCC[C@@H]1[C@@H](CCCC1CCCCC1)CCS2	0

**C15H16O (±3 kJ/mol)**

isomer	enthalpy above the lowest of these (kJ/mol)
CC(C)c1cccc(Oc2ccccc2)c1	60
CC(=O)c1cccc2ccc(C(C)C)cc12	0

**C12H20O (±1 kJ/mol)**

isomer	enthalpy above the lowest of these (kJ/mol)
C1CC([C@@H]2CC[C@H]([C@H]3CO3)CC2)C1	10
C1CC([C@@H]2CC[C@@H]([C@H]3CO3)CC2)C1	0

**C11H17N3O3 (±1.1 kJ/mol)**

isomer	enthalpy above the lowest of these (kJ/mol)
O=C(O)[C@H]1CCO[C@H](CCCn2ccnn2)C1	1
O=C(O)[C@H]1CCO[C@@H](CCCn2ccnn2)C1	0

**C8H12F3NO2 (±1 kJ/mol)**

isomer	enthalpy above the lowest of these (kJ/mol)
CC(C)(C)CC(=O)/N=C\OC(F)(F)F	4
CC(C)(C)CC(=O)/N=C/OC(F)(F)F	0